Conformers (calculated, gas phase, atoms numbered as in the SMILES, hydrogens last, ±0.4 kJ/mol)

C[C@H](OC(F)(F)F)c1nnc(F)o1

conformer: shape, relative energy (kJ/mol)
- 1: C1-C2-O3-C4 160°; C2-O3-C4-F5 -178°; C1-C2-C8-N9 -114°, 0.0
- 2: C1-C2-O3-C4 112°; C2-O3-C4-F5 -58°; C1-C2-C8-N9 0°, 0.5
- 3: C1-C2-O3-C4 -52°; C2-O3-C4-F5 75°; C1-C2-C8-N9 -9°, 8.2

COC(=O)COC(=N)COC(F)(F)F

- 1: C1-O2-C3-O4 0°; O2-C3-C5-O6 174°; C3-C5-O6-C7 -73°; C5-O6-C7-N8 -7°; O6-C7-C9-O10 176°, 0.0
- 2: C1-O2-C3-O4 1°; O2-C3-C5-O6 169°; C3-C5-O6-C7 -71°; C5-O6-C7-N8 -7°; O6-C7-C9-O10 177°, 0.0
- 3: C1-O2-C3-O4 -4°; O2-C3-C5-O6 -15°; C3-C5-O6-C7 -70°; C5-O6-C7-N8 -2°; O6-C7-C9-O10 180°, 5.0
- 4: C1-O2-C3-O4 0°; O2-C3-C5-O6 177°; C3-C5-O6-C7 180°; C5-O6-C7-N8 -1°; O6-C7-C9-O10 179°, 7.5
- 5: C1-O2-C3-O4 0°; O2-C3-C5-O6 17°; C3-C5-O6-C7 -172°; C5-O6-C7-N8 0°; O6-C7-C9-O10 -177°, 10.7

C=C(C)CC(=O)C[C@H](O)c1ccccc1

- 1: C1-C2-C4-C5 114°; C2-C4-C5-O6 106°; C4-C5-C7-C8 144°; C5-C7-C8-O9 64°; C7-C8-O9-H26 -48°; hydrogen bond O9-H···O6 1.96 Å, 0.0
- 2: C1-C2-C4-C5 -106°; C2-C4-C5-O6 -92°; C4-C5-C7-C8 -163°; C5-C7-C8-O9 -63°; C7-C8-O9-H26 60°; hydrogen bond O9-H···O6 2.04 Å, 2.7
- 3: C1-C2-C4-C5 -121°; C2-C4-C5-O6 -117°; C4-C5-C7-C8 -169°; C5-C7-C8-O9 -63°; C7-C8-O9-H26 61°; hydrogen bond O9-H···O6 2.06 Å, 3.9
- 4: C1-C2-C4-C5 -116°; C2-C4-C5-O6 -128°; C4-C5-C7-C8 110°; C5-C7-C8-O9 65°; C7-C8-O9-H26 -33°; hydrogen bond O9-H···O6 2.00 Å, 5.8
- 5: C1-C2-C4-C5 -112°; C2-C4-C5-O6 -117°; C4-C5-C7-C8 113°; C5-C7-C8-O9 65°; C7-C8-O9-H26 -34°; hydrogen bond O9-H···O6 2.00 Å, 6.1